Electron affinities of radicals (computed, isolated molecules, 298.15 K, ±0.02 eV)

radical: anion | electron affinity (eV)
- N#C[CH]CCC1CC1: N#C[CH-]CCC1CC1 | 1.428
- N#C[CH]CCCC1CC1: N#C[CH-]CCCC1CC1 | 1.451
- N#C[CH]CCCC(F)(F)F: N#C[CH-]CCCC(F)(F)F | 1.761
- N#C[CH]CCC(F)(F)F: N#C[CH-]CCC(F)(F)F | 1.796
- FCCCC[S]: FCCCC[S-] | 2.190